Calculated positions (Å), relaxed molecules. Atoms in the order of the SMILES, hydrogens last

Positions:
C1 0.31 0.96 3.49
P2 0.16 1.83 1.88
C3 -0.85 3.26 2.41
C4 -1.17 0.78 1.14
C5 -1.67 1.28 -0.22
C6 -0.57 1.31 -1.28
Cl7 -1.28 1.95 -2.81
C8 0.06 -0.03 -1.51
C9 -0.68 -1.08 -2.06
C10 -0.11 -2.34 -2.21
C11 1.21 -2.54 -1.80
C12 1.83 -3.89 -1.99
F13 0.95 -4.88 -1.79
F14 2.86 -4.10 -1.16
F15 2.30 -4.06 -3.24
C16 1.95 -1.50 -1.26
C17 1.37 -0.25 -1.12
H18 0.80 -0.01 3.34
H19 0.93 1.55 4.16
H20 -0.66 0.80 3.95
H21 -1.17 3.84 1.54
H22 -0.25 3.92 3.04
H23 -1.74 2.95 2.97
H24 -2.01 0.72 1.84
H25 -0.76 -0.23 1.03
H26 -2.09 2.28 -0.13
H27 -2.47 0.63 -0.57
H28 0.20 2.03 -1.00
H29 -1.70 -0.91 -2.38
H30 -0.68 -3.15 -2.63
H31 2.97 -1.67 -0.95
H32 1.94 0.57 -0.69

SMILES: CP(C)CC[C@H](Cl)c1ccc(C(F)(F)F)cc1

Positions:
C1 1.45 2.27 -4.43
O2 1.83 1.27 -3.50
C3 1.04 1.10 -2.42
C4 1.45 0.10 -1.53
C5 0.71 -0.16 -0.39
C6 -0.45 0.58 -0.12
C7 -1.26 0.34 1.07
N8 -0.87 -0.49 1.96
O9 -1.84 -0.55 3.00
C10 -1.53 -1.47 3.94
O11 -2.24 -1.60 4.89
C12 -0.23 -2.24 3.77
N13 -0.21 -3.04 2.51
O14 -1.27 -3.47 2.11
O15 0.88 -3.24 2.00
C16 -0.86 1.56 -1.02
C17 -0.12 1.83 -2.17
H18 1.43 3.26 -3.96
H19 0.48 2.05 -4.87
H20 2.21 2.26 -5.21
H21 2.34 -0.46 -1.76
H22 1.03 -0.94 0.29
H23 -2.20 0.87 1.19
H24 -0.17 -2.95 4.58
H25 0.63 -1.59 3.75
H26 -1.76 2.12 -0.82
H27 -0.46 2.60 -2.85

SMILES: COc1ccc(/C=N/OC(=O)C[N+](=O)[O-])cc1